Computed reaction enthalpies from bond strengths (isolated molecules, 298.15 K, bond dissociation enthalpies in kJ/mol, ±2 kJ/mol)

FC(F)(F)C1CCCC(S)C1 + chloromethane (CCl) -> CC(F)(F)F + SC1CCCC(Cl)C1
Broken: C-C in FC(F)(F)C1CCCC(S)C1 419.9, C-Cl in chloromethane (CCl) 349.7
Formed: C-C in CC(F)(F)F 430.4, C-Cl in SC1CCCC(Cl)C1 357.9
ΔH = 769.6 - 788.3 = -18.7 kJ/mol